## Computed bonds broken and formed (gas phase, 298.15 K, bond dissociation enthalpies in kcal/mol, ±0.6 kcal/mol)

CCC1C=CC1 + hydrogen fluoride, F -> FCC1C=CC1 + methane, C
Broken: C-C in CCC1C=CC1 89.0, F-H in hydrogen fluoride, F 136.3
Formed: C-F in FCC1C=CC1 112.4, C-H in methane, C 104.7
ΔH = 225.3 - 217.1 = 8.2 kcal/mol

O=Cc1c[nH]c2cc(Cl)ccc12 + hydrogen chloride, Cl -> O=CCl + Clc1ccc2cc[nH]c2c1
Broken: C-C in O=Cc1c[nH]c2cc(Cl)ccc12 108.6, Cl-H in hydrogen chloride, Cl 103.0
Formed: C-Cl in O=CCl 82.9, C-H in Clc1ccc2cc[nH]c2c1 120.1
ΔH = 211.6 - 203.0 = 8.6 kcal/mol

COc1ccc(C=CC2CC2)cc1 + chlorine, ClCl -> COc1ccc(Cl)cc1 + ClC=CC1CC1
Broken: C-C in COc1ccc(C=CC2CC2)cc1 117.8, Cl-Cl in chlorine, ClCl 57.8
Formed: C-Cl in COc1ccc(Cl)cc1 97.5, C-Cl in ClC=CC1CC1 96.0
ΔH = 175.6 - 193.5 = -17.9 kcal/mol